# Bond lengths and angles, calculated (isolated molecules, atoms numbered as in the SMILES, hydrogens last)

## CC[C@@H]1CCC(=O)[C@H](SC)C1

bond	length (Å)
C1-C2	1.523
C2-C3	1.527
C3-C4	1.526
C4-C5	1.530
C5-C6	1.511
C6=O7	1.209
C6-C8	1.524
C8-S9	1.798
S9-C10	1.800
C8-C11	1.535
C11-C3	1.528

angle	value (degrees)
C1-C2-C3	114.3
C2-C3-C4	110.6
C2-C3-C11	112.0
C4-C3-C11	109.9
C3-C4-C5	111.9
C4-C5-C6	110.4
C5-C6-O7	122.6
C5-C6-C8	113.6
O7-C6-C8	123.8
C6-C8-S9	114.8
C6-C8-C11	109.4
S9-C8-C11	108.8
C8-S9-C10	100.4
C8-C11-C3	112.3

## CC[C@@H]1CCC(=O)[C@H]([N+](=O)[O-])C1

bond	length (Å)
C1-C2	1.523
C2-C3	1.527
C3-C4	1.527
C4-C5	1.532
C5-C6	1.506
C6=O7	1.204
C6-C8	1.527
C8-N9	1.494
N9=O10	1.219
N9-O11	1.220
C8-C12	1.523
C12-C3	1.529

angle	value (degrees)
C1-C2-C3	114.1
C2-C3-C4	110.7
C2-C3-C12	111.5
C4-C3-C12	109.7
C3-C4-C5	112.3
C4-C5-C6	110.6
C5-C6-O7	124.6
C5-C6-C8	112.9
O7-C6-C8	122.5
C6-C8-N9	108.6
C6-C8-C12	110.7
N9-C8-C12	112.3
C8-N9-O10	117.8
C8-N9-O11	116.5

## CC[C@@H]1CCC(=O)[C@@H](c2ccccc2)C1

bond	length (Å)
C1-C2	1.523
C2-C3	1.531
C3-C4	1.529
C4-C5	1.534
C5-C6	1.512
C6=O7	1.210
C6-C8	1.525
C8-C9	1.503
C9:C10	1.396
C10:C11	1.389
C11:C12	1.392
C12:C13	1.389
C13:C14	1.392
C8-C15	1.544
C15-C3	1.529
C14:C9	1.393

angle	value (degrees)
C1-C2-C3	113.8
C2-C3-C4	111.7
C2-C3-C15	113.6
C4-C3-C15	109.2
C3-C4-C5	112.3
C4-C5-C6	110.8
C5-C6-O7	122.2
C5-C6-C8	114.2
O7-C6-C8	123.6
C6-C8-C9	114.7
C6-C8-C15	108.1
C9-C8-C15	111.8
C8-C9-C10	121.3
C8-C9-C14	120.0

## CC[C@@H]1CCC(=O)[C@H](c2ccccc2)C1

bond	length (Å)
C1-C2	1.523
C2-C3	1.527
C3-C4	1.525
C4-C5	1.531
C5-C6	1.511
C6=O7	1.210
C6-C8	1.525
C8-C9	1.503
C9:C10	1.396
C10:C11	1.389
C11:C12	1.392
C12:C13	1.389
C13:C14	1.392
C8-C15	1.543
C15-C3	1.526
C14:C9	1.393

angle	value (degrees)
C1-C2-C3	114.1
C2-C3-C4	110.7
C2-C3-C15	112.1
C4-C3-C15	109.8
C3-C4-C5	111.9
C4-C5-C6	110.2
C5-C6-O7	122.4
C5-C6-C8	113.9
O7-C6-C8	123.7
C6-C8-C9	114.6
C6-C8-C15	108.8
C9-C8-C15	111.9
C8-C9-C10	121.2
C8-C9-C14	120.1

## CCC1CCC(=O)CC1

bond	length (Å)
C1-C2	1.523
C2-C3	1.526
C3-C4	1.526
C4-C5	1.530
C5-C6	1.511
C6=O7	1.212
C6-C8	1.510
C8-C9	1.532
C9-C3	1.527

angle	value (degrees)
C1-C2-C3	114.2
C2-C3-C4	110.6
C2-C3-C9	112.4
C4-C3-C9	109.5
C3-C4-C5	112.3
C4-C5-C6	110.9
C5-C6-O7	122.5
C5-C6-C8	115.0
O7-C6-C8	122.5
C6-C8-C9	111.3
C8-C9-C3	112.0

## CN(C)[C@@H]1C[C@H](C(=O)O)CCC1=O

bond	length (Å)
C1-N2	1.456
N2-C3	1.454
N2-C4	1.446
C4-C5	1.534
C5-C6	1.522
C6-C7	1.506
C7=O8	1.202
C7-O9	1.351
C6-C10	1.534
C10-C11	1.528
C11-C12	1.514
C12=O13	1.211
C12-C4	1.530

angle	value (degrees)
C1-N2-C3	111.4
C1-N2-C4	115.6
C3-N2-C4	112.8
N2-C4-C5	112.1
N2-C4-C12	117.0
C5-C4-C12	108.9
C4-C5-C6	111.2
C5-C6-C7	111.0
C5-C6-C10	110.7
C7-C6-C10	109.4
C6-C7-O8	126.0
C6-C7-O9	111.5
O8-C7-O9	122.5
C6-C10-C11	110.5